**Reaction enthalpies from bond strengths (computed, gas phase, 298.15 K, bond dissociation enthalpies in kJ/mol, machine-learned potential, ±2 kJ/mol)**

CC(=O)Nc1csnn1 + hydrogen peroxide (OO) → water (O) + CC(=O)Nc1nnsc1O; broken H-C in CC(=O)Nc1csnn1 500, O-O in hydrogen peroxide (OO) 210; formed H-O in water (O) 496, C-O in CC(=O)Nc1nnsc1O 491; ΔH 710 - 987 = -277 kJ/mol